Geometry of CN(/C=C/Oc1ccccc1)CS, C10H13NOS (calculated, gas phase, Å, at the energy minimum)

Rotational constants (GHz): 1.536, 0.286, 0.263

26
CN(/C=C/Oc1ccccc1)CS
H -2.830 -0.496 4.514
O -0.294 -1.512 0.056
C -1.455 -2.244 1.954
H 0.120 2.067 -2.177
H -1.308 -3.250 1.588
C -0.083 -0.498 -0.855
H -0.468 0.769 -3.243
S 2.998 2.364 -1.208
H 2.822 1.603 -0.121
H 0.772 1.892 -3.817
C -2.305 -0.687 3.590
H 3.476 0.220 -2.210
H -0.950 0.097 -1.109
C 1.119 -0.387 -1.427
H 3.012 1.458 -3.386
H -2.505 -2.823 3.721
C -1.123 0.131 1.644
C -2.122 -1.994 3.142
C 2.759 1.007 -2.428
C -1.804 0.366 2.838
N 1.443 0.440 -2.499
H -1.932 1.384 3.178
C -0.958 -1.178 1.206
H 1.921 -1.026 -1.079
C 0.408 1.345 -2.950
H -0.713 0.953 1.076